Proton affinities (computed, isolated molecules, 298.15 K, machine-learned potential, ±0.5 kcal/mol)

CCNC(=O)OCBr

| ion formed | atom | proton affinity (kcal/mol) |
| --- | --- | --- |
| CCNC(=[OH+])OCBr | O | 205.1 |

O=CCC=CC(F)(F)F

| ion formed | atom | proton affinity (kcal/mol) |
| --- | --- | --- |
| [OH+]=CCC=CC(F)(F)F | O | 183.5 |

NC(=O)c1cccc2ccc(Br)cc12

| ion formed | atom | proton affinity (kcal/mol) |
| --- | --- | --- |
| NC(=[OH+])c1cccc2ccc(Br)cc12 | O | 213.5 |